**Reaction enthalpies from bond strengths (computed, isolated molecules, 298.15 K, bond dissociation enthalpies in kcal/mol, ±0.5 kcal/mol)**

C=CC(CO)CS(C)(=O)=O + C (methane) -> CS(C)(=O)=O (dimethyl sulfone) + C=CC(C)CO: ΔH 3.1 kcal/mol
  broken: S-C in C=CC(CO)CS(C)(=O)=O 72.8, C-H in C (methane) 104.7
  formed: S-C in CS(C)(=O)=O (dimethyl sulfone) 72.3, C-H in C=CC(C)CO 102.1

C=CCC(CO)CP(C)C + S (hydrogen sulfide) -> C=CCS + CP(C)CCCO: ΔH 4.4 kcal/mol
  broken: C-C in C=CCC(CO)CP(C)C 71.5, S-H in S (hydrogen sulfide) 90.9
  formed: C-S in C=CCS 60.4, C-H in CP(C)CCCO 97.6